Computed bond dissociation enthalpies of CC(C)c1cncnn1 (isolated molecules, 298.15 K, ±2 kJ/mol)

bond: radicals formed; bond dissociation enthalpy (kJ/mol)
C-C: [CH3] + C[CH]c1cncnn1; 324
C-H: C[C](C)c1cncnn1 + [H]; 364
C-C: C[CH]C + [c]1cncnn1; 419
C-H: [CH2]C(C)c1cncnn1 + [H]; 430
C-H: CC(C)c1[c]ncnn1 + [H]; 436
C-H: CC(C)c1cn[c]nn1 + [H]; 462